Calculated positions (bohr), displacements from the relaxed shape (bohr), forces (hartree/bohr, ±0.00018) and work on the way back, half of force times distance (hartree), a distorted molecule. Atoms in the order of the SMILES, hydrogens last

C#C/C(O)=C/C(=O)COC(F)(F)F

atom x y z dx dy dz Fx Fy Fz work
C1 5.849 -2.434 5.040 -0.169 0.053 -0.013 0.2196 -0.3558 0.3678 0.0304
C2 5.120 -1.184 3.736 0.107 -0.129 0.139 -0.2402 0.3967 -0.4106 0.0670
C3 3.844 0.588 1.947 0.049 -0.043 0.076 -0.0093 0.0182 0.0050 0.0004
O4 4.997 2.782 1.375 -0.082 0.074 0.031 0.0191 -0.0381 0.0283 0.0018
C5 1.399 0.155 1.115 -0.078 0.068 0.245 -0.0081 0.0354 -0.0512 0.0048
C6 0.111 1.806 -0.881 -0.223 -0.037 -0.026 0.1686 0.1020 0.0399 0.0212
O7 1.473 3.950 -1.546 0.131 0.097 -0.053 -0.0690 -0.0868 0.0219 0.0093
C8 -2.206 1.505 -2.185 0.007 0.215 -0.167 -0.0543 0.0006 0.2009 0.0169
O9 -3.019 -0.973 -1.098 0.195 0.028 -0.097 -0.0505 0.0075 -0.0007 0.0048
C10 -5.227 -1.679 -2.205 0.118 0.133 -0.101 -0.0058 -0.0583 0.0676 0.0076
F11 -4.679 -2.460 -4.544 0.333 -0.103 0.003 -0.0351 0.0165 0.0112 0.0067
F12 -7.158 0.043 -1.847 0.041 0.146 0.139 0.0374 -0.0336 -0.0290 0.0037
F13 -6.145 -4.011 -0.760 -0.052 -0.131 0.172 0.0271 0.0686 -0.0468 0.0092
H14 6.834 -3.638 6.229 -0.077 0.104 -0.112 0.0044 -0.0135 0.0150 0.0017
H15 3.889 3.719 0.247 -0.122 0.043 0.100 -0.0159 0.0043 -0.0144 -0.0003
H16 0.552 -1.587 1.327 0.018 0.052 -0.052 -0.0139 -0.0331 0.0153 0.0014
H17 -3.491 2.988 -1.590 -0.020 0.122 0.022 -0.0037 0.0005 -0.0159 0.0001
H18 -1.901 0.946 -3.774 0.064 -0.180 0.282 0.0298 -0.0310 -0.2043 0.0251

Sum of the work: 0.2116 hartree. Energy above the relaxed shape: 0.2063 hartree